# Calculated tautomeric equilibria (gas phase, 298.15 K, from a machine-learned potential, ±0.4 kcal/mol)

tautomer A	tautomer B	ΔH (A to B) (kcal/mol)	ΔG (A to B) (kcal/mol)
CC(=O)OC(C)C(F)F	C=C(O)OC(C)C(F)F	26.8	27.5
CC(=O)OC(C)C(N)=O	C=C(O)OC(C)=C(N)O	49.9	49.4
CC(=O)OC(C)C(N)=O	C=C(O)OC(C)C(=N)O	38.0	38.5
CC(=O)OC(C)C(N)=O	C=C(O)OC(C)C(N)=O	25.5	25.9
CC(=O)OC(C)C(N)=O	CC(=O)OC(C)=C(N)O	25.9	24.8
CC(=O)OC(C)C1CCC1	C=C(O)OC(C)C1CCC1	26.7	27.5